Bonds broken and formed, computed (gas phase, 298.15 K, bond dissociation enthalpies in kcal/mol, machine-learned potential, ±0.6 kcal/mol)

C=C=CCOc1ccccc1 + CCl -> C + C=C=CCOc1ccccc1Cl
Broken: H-C in C=C=CCOc1ccccc1 112.2, C-Cl in CCl 83.6
Formed: H-C in C 104.7, C-Cl in C=C=CCOc1ccccc1Cl 94.6
ΔH = 195.8 - 199.3 = -3.5 kcal/mol